**Bond lengths and angles of CN[C@@H]1[C@@H]2C[C@H](B(O)O)[C@@H](Cc3ccco3)[C@H]2CCC[C@@H]1C (calculated, isolated molecules, atoms numbered as in the SMILES, hydrogens last)**

bond     length (Å)
C1-N2    1.455
N2-C3    1.466
C3-C4    1.530
C4-C5    1.525
C5-C6    1.540
C6-B7    1.574
B7-O8    1.365
B7-O9    1.368
C6-C10   1.571
C10-C11  1.537
C11-C12  1.484
C12:C13  1.360
C13:C14  1.436
C14:C15  1.354
C15:O16  1.360
C10-C17  1.542
C17-C18  1.533
C18-C19  1.528
C19-C20  1.531
C20-C21  1.531
C21-C22  1.525
C21-C3   1.539
C17-C4   1.528
O16:C12  1.365

angle      value (degrees)
C1-N2-C3   114.7
N2-C3-C4   111.3
N2-C3-C21  114.2
C4-C3-C21  111.5
C3-C4-C5   115.2
C3-C4-C17  116.3
C5-C4-C17  100.3
C4-C5-C6   103.9
C5-C6-B7   116.9
C5-C6-C10  105.0
B7-C6-C10  111.5
C6-B7-O8   119.7
C6-B7-O9   123.0
O8-B7-O9   117.3